Enthalpies of isomers of C18H24N2OS, calculated (gas phase, 298.15 K, from a machine-learned potential, ±0.9 kcal/mol):

| isomer | enthalpy above the lowest of these (kcal/mol) |
| --- | --- |
| Cc1ccccc1N(C)CSc1ccc(CO)c(C)c1CN | 0.0 |
| C(=C\N(Cc1ccccn1)[C@H]1CCCO1)/[C@H]1CS[C@@H]2CC[C@H]12 | 29.9 |
| C#CCOc1cc([C@H](C)[C@]23CCCC[C@H]2CSCC3)ncn1 | 26.1 |
| C[C@H](c1ccccc1)c1nnoc1CSC1CCCCCC1 | 24.1 |
| CC[C@H](SC)c1nccc(C#C[C@@H]2CCC[C@]3(OC)C[C@H]23)n1 | 53.8 |